Enthalpies of isomers (calculated, gas phase, 298.15 K)

C6H15NOSi2 (±0.009 eV)

{"isomer": "C[Si](C)(C)CC(=O)/N=C\\[SiH3]", "enthalpy_above_the_lowest_of_these_ev": 0.000}
{"isomer": "C[Si](C)(C)CC(=O)/N=C/[SiH3]", "enthalpy_above_the_lowest_of_these_ev": 0.036}

C7H10FNO (±0.02 eV)

{"isomer": "C=CC[C@](O)(C#N)CCF", "enthalpy_above_the_lowest_of_these_ev": 0.000}
{"isomer": "C=C/C=C(\\CF)C(=O)CN", "enthalpy_above_the_lowest_of_these_ev": 0.350}
{"isomer": "CC#CCN(C=O)CCF", "enthalpy_above_the_lowest_of_these_ev": 0.697}
{"isomer": "C=C[C@H]1CCN(F)C(=O)C1", "enthalpy_above_the_lowest_of_these_ev": 1.244}
{"isomer": "CC#CC/C(=N\\CF)OC", "enthalpy_above_the_lowest_of_these_ev": 1.263}
{"isomer": "C#CCC/C(=N\\CF)OC", "enthalpy_above_the_lowest_of_these_ev": 1.369}